# Bond dissociation enthalpy by substituent, computed (isolated molecules, 298.15 K, ±0.4 kcal/mol)

{"substituent": "acetoxy", "molecule": "acetoxyacetylene, C#COC(C)=O", "product": "[C]#COC(C)=O + [H]", "bond_dissociation_enthalpy_kcal_per_mol": 130.4}
{"substituent": "chloro", "molecule": "chloroacetylene, C#CCl", "product": "[C]#CCl + [H]", "bond_dissociation_enthalpy_kcal_per_mol": 132.6}
{"substituent": "H", "molecule": "acetylene, C#C", "product": "[C]#C + [H]", "bond_dissociation_enthalpy_kcal_per_mol": 133.2}
{"substituent": "allyl", "molecule": "allylacetylene, C#CCC=C", "product": "[C]#CCC=C + [H]", "bond_dissociation_enthalpy_kcal_per_mol": 133.4}
{"substituent": "chloromethyl", "molecule": "chloromethylacetylene, C#CCCl", "product": "[C]#CCCl + [H]", "bond_dissociation_enthalpy_kcal_per_mol": 133.9}